Geometry (computed, isolated molecules, Å, at the energy minimum)

CO/C(CC(C)=O)=N/C[S@@](C)=O, C7H13NO3S

Rotational constants (GHz): 1.027, 0.580, 0.442

25
C7H13NO3S
C -2.0882 2.1305 0.4836
O -1.3482 1.5048 -0.5637
C -0.4297 0.6057 -0.1744
C 0.3102 0.0685 -1.3639
C 1.6590 0.7304 -1.5793
C 2.2857 0.4913 -2.9266
O 2.2023 1.3837 -0.7176
N -0.2747 0.3424 1.0594
C 0.7303 -0.6042 1.4369
S 0.1147 -2.3228 1.4523
C -1.3024 -2.0454 2.5143
O -0.4276 -2.5958 0.0939
H -2.7521 2.8300 -0.0121
H -2.6567 1.3899 1.0413
H -1.4169 2.6461 1.1655
H -0.3040 0.2042 -2.2529
H 0.4621 -1.0067 -1.2481
H 1.7015 1.0060 -3.6902
H 2.2682 -0.5712 -3.1686
H 3.3048 0.8639 -2.9329
H 1.6066 -0.6312 0.7857
H 1.0695 -0.4065 2.4543
H -1.9368 -1.2904 2.0584
H -1.8208 -2.9976 2.5886
H -0.9567 -1.7258 3.4960

CO/C(CC(C)=O)=N\C[S@@](C)=O, C7H13NO3S

Rotational constants (GHz): 1.253, 0.561, 0.477

25
C7H13NO3S
C 1.7323 1.1819 2.0741
O 0.6131 0.3511 1.7602
C -0.2260 0.6994 0.7668
C 0.0867 1.9067 -0.0695
C 1.1682 1.6350 -1.1185
C 0.8987 0.5316 -2.0966
O 2.1803 2.2995 -1.1338
N -1.2751 0.0205 0.5116
C -1.4682 -1.1916 1.2547
S -0.7703 -2.6019 0.3166
C -1.8740 -2.4669 -1.0937
O 0.5702 -2.1796 -0.1647
H 2.3479 1.3767 1.2003
H 2.3043 0.6232 2.8062
H 1.4022 2.1223 2.5129
H 0.4105 2.7526 0.5316
H -0.8348 2.1603 -0.5901
H 1.6662 0.5309 -2.8640
H -0.0886 0.6572 -2.5421
H 0.8908 -0.4245 -1.5659
H -0.9731 -1.2211 2.2251
H -2.5304 -1.4073 1.3702
H -1.8204 -1.4538 -1.4838
H -1.5235 -3.1878 -1.8276
H -2.8868 -2.7146 -0.7799

CO/C(CC(C)=O)=N/C[Si](C)(C)C, C9H19NO2Si

Rotational constants (GHz): 0.866, 0.450, 0.348

32
C9H19NO2Si
C 1.1341 -2.9659 1.2665
O 1.1687 -2.5286 -0.0894
C 0.4544 -1.4085 -0.3549
C 0.5294 -1.0600 -1.8170
C -0.7580 -1.3500 -2.5781
C -1.5093 -2.5964 -2.1975
O -1.1358 -0.6058 -3.4539
N -0.1852 -0.8128 0.5604
C -0.9311 0.3950 0.2459
Si -0.0110 1.9205 0.8783
C -1.0599 3.4218 0.5130
C 0.2623 1.7381 2.7136
C 1.6319 2.0499 -0.0025
H 1.7515 -3.8572 1.2990
H 0.1136 -3.1898 1.5704
H 1.5305 -2.1971 1.9262
H 1.3138 -1.6689 -2.2684
H 0.7785 -0.0119 -1.9638
H -2.2619 -2.8160 -2.9478
H -0.8262 -3.4363 -2.0737
H -1.9924 -2.4317 -1.2324
H -1.8873 0.3457 0.7733
H -1.1647 0.5157 -0.8186
H -0.5714 4.3345 0.8577
H -2.0279 3.3558 1.0117
H -1.2414 3.5257 -0.5577
H -0.6869 1.6790 3.2477
H 0.8210 2.5851 3.1145
H 0.8227 0.8278 2.9281
H 1.4999 2.2318 -1.0703
H 2.2216 2.8743 0.4018
H 2.2164 1.1361 0.1178

CO/C(CC(C)=O)=N\C[Si](C)(C)C, C9H19NO2Si

Rotational constants (GHz): 1.322, 0.346, 0.311

32
C9H19NO2Si
C -1.7724 -2.2107 0.8106
O -1.3863 -0.9637 0.2344
C -0.3049 -0.9124 -0.5879
C 0.2203 -2.1928 -1.1872
C -0.6610 -2.6109 -2.3591
C -0.4222 -1.8813 -3.6503
O -1.5025 -3.4737 -2.2375
N 0.2114 0.1948 -0.9279
C -0.3272 1.4175 -0.3502
Si 0.6469 1.8885 1.1980
C 2.4178 2.2223 0.7138
C -0.1283 3.4225 1.9320
C 0.5849 0.4857 2.4308
H -0.9932 -2.5822 1.4769
H -2.0013 -2.9523 0.0488
H -2.6623 -1.9940 1.3924
H 0.2497 -3.0058 -0.4663
H 1.2237 -1.9734 -1.5426
H 0.5078 -2.2497 -4.0869
H -0.2895 -0.8166 -3.4615
H -1.2406 -2.0614 -4.3396
H -0.1993 2.2177 -1.0824
H -1.3918 1.3453 -0.1113
H 3.0346 2.4356 1.5879
H 2.8412 1.3581 0.2009
H 2.4865 3.0768 0.0389
H -0.1441 4.2402 1.2099
H 0.4301 3.7632 2.8052
H -1.1557 3.2341 2.2465
H 1.0119 -0.4249 2.0072
H -0.4409 0.2688 2.7304
H 1.1567 0.7351 3.3263